Proton affinities (computed, gas phase, 298.15 K, from a machine-learned potential, ±2 kJ/mol)

CS(=O)(=O)c1nc(-c2ccccc2)co1

ion formed                        atom  proton affinity (kJ/mol)
CS(=O)(=O)c1[nH+]c(-c2ccccc2)co1  N     881
CS(=O)(=[OH+])c1nc(-c2ccccc2)co1  O     804

CP(C)PCC(F)(F)F

ion formed            atom  proton affinity (kJ/mol)
C[PH+](C)PCC(F)(F)F   P     925
CP(C)[PH2+]CC(F)(F)F  P     873